Calculated conformers (isolated molecules, atoms numbered as in the SMILES, hydrogens last, from a machine-learned potential, ±0.4 kJ/mol):

c1cnc(NCCC[C@@H]2CCN[C@@H]3CC[C@H]23)cn1:

conformer  shape                                                                                                                                                  relative energy (kJ/mol)
1          N3-C4-N5-C6 -161°; C4-N5-C6-C7 68°; N5-C6-C7-C8 -172°; C6-C7-C8-C9 73°; C7-C8-C9-C10 -173°                                                             0.0
2          N3-C4-N5-C6 166°; C4-N5-C6-C7 179°; N5-C6-C7-C8 -58°; C6-C7-C8-C9 -56°; C7-C8-C9-C10 -58°                                                              1.1
3          N3-C4-N5-C6 -171°; C4-N5-C6-C7 91°; N5-C6-C7-C8 -63°; C6-C7-C8-C9 177°; C7-C8-C9-C10 -173°                                                             2.2
4          N3-C4-N5-C6 -20°; C4-N5-C6-C7 -89°; N5-C6-C7-C8 61°; C6-C7-C8-C9 -91°; C7-C8-C9-C10 -76°; C8 on C9 equatorial; C14 on C13 axial; C15 on C16 axial      3.6
5          N3-C4-N5-C6 163°; C4-N5-C6-C7 -170°; N5-C6-C7-C8 -177°; C6-C7-C8-C9 -87°; C7-C8-C9-C10 -167°; C8 on C9 equatorial; C14 on C13 axial; C15 on C16 axial  6.7

c1cnc(NCCC[C@@H]2CCN[C@H]3CC[C@H]23)cn1:

conformer  shape                                                                                                                                                      relative energy (kJ/mol)
1          N3-C4-N5-C6 -12°; C4-N5-C6-C7 -74°; N5-C6-C7-C8 -180°; C6-C7-C8-C9 -56°; C7-C8-C9-C10 -52°; C8 on C9 axial; C14 on C13 equatorial; C15 on C16 equatorial   0.0
2          N3-C4-N5-C6 162°; C4-N5-C6-C7 -67°; N5-C6-C7-C8 180°; C6-C7-C8-C9 -179°; C7-C8-C9-C10 -69°; C8 on C9 axial; C14 on C13 equatorial; C15 on C16 equatorial   3.1
3          N3-C4-N5-C6 -16°; C4-N5-C6-C7 174°; N5-C6-C7-C8 -65°; C6-C7-C8-C9 -175°; C7-C8-C9-C10 -162°; C8 on C9 axial; C14 on C13 equatorial; C15 on C16 equatorial  4.3
4          N3-C4-N5-C6 -13°; C4-N5-C6-C7 -177°; N5-C6-C7-C8 -174°; C6-C7-C8-C9 -57°; C7-C8-C9-C10 -57°; C8 on C9 axial; C14 on C13 equatorial; C15 on C16 equatorial  4.7
5          N3-C4-N5-C6 -11°; C4-N5-C6-C7 179°; N5-C6-C7-C8 -82°; C6-C7-C8-C9 53°; C7-C8-C9-C10 -171°; C8 on C9 axial; C14 on C13 equatorial; C15 on C16 equatorial    7.3

c1cnc(NCc2c[nH]cn2)nc1:

conformer  shape                                                  relative energy (kJ/mol)
1          N3-C4-N5-C6 165°; C4-N5-C6-C7 -75°; N5-C6-C7-C8 98°    0.0
2          N3-C4-N5-C6 168°; C4-N5-C6-C7 178°; N5-C6-C7-C8 -133°  1.4
3          N3-C4-N5-C6 -166°; C4-N5-C6-C7 82°; N5-C6-C7-C8 -7°    3.6

c1cnc(NCc2ccc3ccncc3c2)nc1:

conformer  shape                                                 relative energy (kJ/mol)
1          N3-C4-N5-C6 6°; C4-N5-C6-C7 96°; N5-C6-C7-C8 -56°     0.0
2          N3-C4-N5-C6 16°; C4-N5-C6-C7 72°; N5-C6-C7-C8 73°     0.5
3          N3-C4-N5-C6 -164°; C4-N5-C6-C7 70°; N5-C6-C7-C8 73°   0.6
4          N3-C4-N5-C6 -17°; C4-N5-C6-C7 -75°; N5-C6-C7-C8 -81°  0.8
5          N3-C4-N5-C6 168°; C4-N5-C6-C7 167°; N5-C6-C7-C8 -61°  1.6